Computed conformers (gas phase, atoms numbered as in the SMILES, hydrogens last, machine-learned potential, ±0.4 kJ/mol):

O=S(=O)(N[C@H]1CC[C@H]2NCC[C@@H]21)[C@H]1CCCN1

conformer: shape | ΔE (kJ/mol)
- 1: O1-S2-N4-C5 152°; S2-N4-C5-C6 160°; O1-S2-C13-C14 -63° | 0.00
- 2: O1-S2-N4-C5 0°; S2-N4-C5-C6 163°; O1-S2-C13-C14 -43° | 1.55
- 3: O1-S2-N4-C5 -16°; S2-N4-C5-C6 78°; O1-S2-C13-C14 -169° | 4.01
- 4: O1-S2-N4-C5 147°; S2-N4-C5-C6 76°; O1-S2-C13-C14 -58° | 4.20

O=S(=O)(N[C@H]1CC[C@H]2NCC[C@H]2N1)[C@H]1N[C@H]2CN[C@@H]2S1

- 1: O1-S2-N4-C5 -161°; S2-N4-C5-C6 154°; O1-S2-C14-N15 177°; hydrogen bond N15-H···N13 2.05 Å | 0.00
- 2: O1-S2-N4-C5 179°; S2-N4-C5-C6 -64°; O1-S2-C14-N15 -51° | 3.27
- 3: O1-S2-N4-C5 145°; S2-N4-C5-C6 161°; O1-S2-C14-N15 51° | 8.68
- 4: O1-S2-N4-C5 40°; S2-N4-C5-C6 144°; O1-S2-C14-N15 82° | 10.69
- 5: O1-S2-N4-C5 161°; S2-N4-C5-C6 -36°; O1-S2-C14-N15 55°; N4 on C5 equatorial; N9 on C8 axial; C11 on C12 equatorial | 11.17

O=S(=O)(N[C@H]1CC[C@H]2NCC[C@H]2N1)[C@@H]1N[C@H]2CN[C@@H]2S1

- 1: O1-S2-N4-C5 139°; S2-N4-C5-C6 166°; O1-S2-C14-N15 -178°; N4 on C5 equatorial; N9 on C8 axial; C11 on C12 equatorial | 0.00
- 2: O1-S2-N4-C5 -3°; S2-N4-C5-C6 -177°; O1-S2-C14-N15 53°; hydrogen bond N13-H···O1 2.24 Å; hydrogen bond N15-H···N13 2.07 Å | 9.49
- 3: O1-S2-N4-C5 -144°; S2-N4-C5-C6 -61°; O1-S2-C14-N15 61°; N4 on C5 equatorial; N9 on C8 axial; C11 on C12 equatorial; hydrogen bond N13-H···O3 2.26 Å | 10.24
- 4: O1-S2-N4-C5 141°; S2-N4-C5-C6 160°; O1-S2-C14-N15 -73° | 11.52
- 5: O1-S2-N4-C5 131°; S2-N4-C5-C6 98°; O1-S2-C14-N15 170° | 17.53

O=S(=O)(N[C@H]1CC[C@H]2NSC[C@H]2C1)C1CCCC1

- 1: O1-S2-N4-C5 140°; S2-N4-C5-C6 162°; O1-S2-C14-C15 -67°; N4 on C5 axial; N9 on C8 equatorial; C11 on C12 axial | 0.00
- 2: O1-S2-N4-C5 -1°; S2-N4-C5-C6 82°; O1-S2-C14-C15 -180°; N4 on C5 equatorial; N9 on C8 axial; C11 on C12 equatorial | 0.30
- 3: O1-S2-N4-C5 116°; S2-N4-C5-C6 84°; O1-S2-C14-C15 180°; N4 on C5 equatorial; N9 on C8 axial; C11 on C12 equatorial | 5.47
- 4: O1-S2-N4-C5 10°; S2-N4-C5-C6 -69°; O1-S2-C14-C15 54°; N4 on C5 equatorial; N9 on C8 axial; C11 on C12 equatorial | 16.51

O=S(=O)(N[C@H]1CC[C@H]2NSC[C@@H]2C1)C1CCCC1

- 1: O1-S2-N4-C5 127°; S2-N4-C5-C6 160°; O1-S2-C14-C15 178°; N4 on C5 axial; N9 on C8 equatorial; C11 on C12 equatorial | 0.00
- 2: O1-S2-N4-C5 -134°; S2-N4-C5-C6 79°; O1-S2-C14-C15 -177° | 20.29
- 3: O1-S2-N4-C5 -133°; S2-N4-C5-C6 79°; O1-S2-C14-C15 65° | 20.38
- 4: O1-S2-N4-C5 20°; S2-N4-C5-C6 153°; O1-S2-C14-C15 178° | 21.25
- 5: O1-S2-N4-C5 136°; S2-N4-C5-C6 154°; O1-S2-C14-C15 -71° | 21.43

O=S(=O)(N[C@H]1CCC[C@H](Br)C1)c1ccccc1

- 1: O1-S2-N4-C5 -174°; S2-N4-C5-C6 152°; O1-S2-C12-C13 -155°; N4 on C5 equatorial; Br10 on C9 axial | 0.00
- 2: O1-S2-N4-C5 -30°; S2-N4-C5-C6 89°; O1-S2-C12-C13 15°; N4 on C5 equatorial; Br10 on C9 axial | 3.36
- 3: O1-S2-N4-C5 150°; S2-N4-C5-C6 69°; O1-S2-C12-C13 -134°; N4 on C5 axial; Br10 on C9 equatorial | 4.21
- 4: O1-S2-N4-C5 -176°; S2-N4-C5-C6 148°; O1-S2-C12-C13 34°; N4 on C5 axial; Br10 on C9 equatorial | 4.94
- 5: O1-S2-N4-C5 -64°; S2-N4-C5-C6 68°; O1-S2-C12-C13 -166°; N4 on C5 axial; Br10 on C9 equatorial | 5.13